## Bond dissociation enthalpy by substituent, computed (gas phase, 298.15 K, machine-learned potential, ±2 kJ/mol)

substituent: molecule; product; bond dissociation enthalpy (kJ/mol)
hydroxymethyl: NC(=O)c1cccnc1CO; NC(=O)c1[c]ccnc1CO + [H]; 468
isopropyl: CC(C)c1ncccc1C(N)=O; CC(C)c1ncc[c]c1C(N)=O + [H]; 464
ethynyl: C#Cc1ncccc1C(N)=O; C#Cc1ncc[c]c1C(N)=O + [H]; 481
bromo: NC(=O)c1cccnc1Br; NC(=O)c1[c]ccnc1Br + [H]; 479
methoxy: COc1ncccc1C(N)=O; COc1ncc[c]c1C(N)=O + [H]; 482
methylsulfonyl: CS(=O)(=O)c1ncccc1C(N)=O; CS(=O)(=O)c1ncc[c]c1C(N)=O + [H]; 480
methyl: Cc1ncccc1C(N)=O; Cc1ncc[c]c1C(N)=O + [H]; 462
amino: NC(=O)c1cccnc1N; NC(=O)c1[c]ccnc1N + [H]; 458
chloro: NC(=O)c1cccnc1Cl; NC(=O)c1[c]ccnc1Cl + [H]; 481
carbamoyl: NC(=O)c1cccnc1C(N)=O; NC(=O)c1[c]ccnc1C(N)=O + [H]; 479
ethyl: CCc1ncccc1C(N)=O; CCc1ncc[c]c1C(N)=O + [H]; 463
methylthio: CSc1ncccc1C(N)=O; CSc1ncc[c]c1C(N)=O + [H]; 467
vinyl: C=Cc1ncccc1C(N)=O; C=Cc1ncc[c]c1C(N)=O + [H]; 465
aminomethyl: NCc1ncccc1C(N)=O; NCc1ncc[c]c1C(N)=O + [H]; 477
mercapto: NC(=O)c1cccnc1S; NC(=O)c1[c]ccnc1S + [H]; 460
fluoro: NC(=O)c1cccnc1F; NC(=O)c1[c]ccnc1F + [H]; 484
acetyl: CC(=O)c1ncccc1C(N)=O; CC(=O)c1ncc[c]c1C(N)=O + [H]; 479
nitro: NC(=O)c1cccnc1[N+](=O)[O-]; NC(=O)c1[c]ccnc1[N+](=O)[O-] + [H]; 481
cyclopropyl: NC(=O)c1cccnc1C1CC1; NC(=O)c1[c]ccnc1C1CC1 + [H]; 464
carboxy: NC(=O)c1cccnc1C(=O)O; NC(=O)c1[c]ccnc1C(=O)O + [H]; 481
dimethylamino: CN(C)c1ncccc1C(N)=O; CN(C)c1ncc[c]c1C(N)=O + [H]; 475
benzyl: NC(=O)c1cccnc1Cc1ccccc1; NC(=O)c1[c]ccnc1Cc1ccccc1 + [H]; 466
tert-butyl: CC(C)(C)c1ncccc1C(N)=O; CC(C)(C)c1ncc[c]c1C(N)=O + [H]; 467
acetoxy: CC(=O)Oc1ncccc1C(N)=O; CC(=O)Oc1ncc[c]c1C(N)=O + [H]; 471
acetamido: CC(=O)Nc1ncccc1C(N)=O; CC(=O)Nc1ncc[c]c1C(N)=O + [H]; 459
hydroxy: NC(=O)c1cccnc1O; NC(=O)c1[c]ccnc1O + [H]; 461
formyl: NC(=O)c1cccnc1C=O; NC(=O)c1[c]ccnc1C=O + [H]; 481
trifluoromethyl: NC(=O)c1cccnc1C(F)(F)F; NC(=O)c1[c]ccnc1C(F)(F)F + [H]; 479
cyano: N#Cc1ncccc1C(N)=O; N#Cc1ncc[c]c1C(N)=O + [H]; 483
phenyl: NC(=O)c1cccnc1-c1ccccc1; NC(=O)c1[c]ccnc1-c1ccccc1 + [H]; 476
methoxycarbonyl: COC(=O)c1ncccc1C(N)=O; COC(=O)c1ncc[c]c1C(N)=O + [H]; 475
H: NC(=O)c1cccnc1; NC(=O)c1[c]ccnc1 + [H]; 464

hydroxy: NCc1ccc2cc(O)oc2c1; NCc1[c]cc2cc(O)oc2c1 + [H]; 473
mercapto: NCc1ccc2cc(S)oc2c1; NCc1[c]cc2cc(S)oc2c1 + [H]; 473
cyano: N#Cc1cc2ccc(CN)cc2o1; N#Cc1cc2c[c]c(CN)cc2o1 + [H]; 473
aminomethyl: NCc1ccc2cc(CN)oc2c1; NCc1[c]cc2cc(CN)oc2c1 + [H]; 473
methoxycarbonyl: COC(=O)c1cc2ccc(CN)cc2o1; COC(=O)c1cc2c[c]c(CN)cc2o1 + [H]; 473
formyl: NCc1ccc2cc(C=O)oc2c1; NCc1[c]cc2cc(C=O)oc2c1 + [H]; 473
dimethylamino: CN(C)c1cc2ccc(CN)cc2o1; CN(C)c1cc2c[c]c(CN)cc2o1 + [H]; 472
amino: NCc1ccc2cc(N)oc2c1; NCc1[c]cc2cc(N)oc2c1 + [H]; 472
benzyl: NCc1ccc2cc(Cc3ccccc3)oc2c1; NCc1[c]cc2cc(Cc3ccccc3)oc2c1 + [H]; 473
acetamido: CC(=O)Nc1cc2ccc(CN)cc2o1; CC(=O)Nc1cc2c[c]c(CN)cc2o1 + [H]; 473
vinyl: C=Cc1cc2ccc(CN)cc2o1; C=Cc1cc2c[c]c(CN)cc2o1 + [H]; 473
methyl: Cc1cc2ccc(CN)cc2o1; Cc1cc2c[c]c(CN)cc2o1 + [H]; 473
phenyl: NCc1ccc2cc(-c3ccccc3)oc2c1; NCc1[c]cc2cc(-c3ccccc3)oc2c1 + [H]; 473
trifluoromethyl: NCc1ccc2cc(C(F)(F)F)oc2c1; NCc1[c]cc2cc(C(F)(F)F)oc2c1 + [H]; 473
ethyl: CCc1cc2ccc(CN)cc2o1; CCc1cc2c[c]c(CN)cc2o1 + [H]; 472
methylsulfonyl: CS(=O)(=O)c1cc2ccc(CN)cc2o1; CS(=O)(=O)c1cc2c[c]c(CN)cc2o1 + [H]; 474
nitro: NCc1ccc2cc([N+](=O)[O-])oc2c1; NCc1[c]cc2cc([N+](=O)[O-])oc2c1 + [H]; 474
hydroxymethyl: NCc1ccc2cc(CO)oc2c1; NCc1[c]cc2cc(CO)oc2c1 + [H]; 473
methoxy: COc1cc2ccc(CN)cc2o1; COc1cc2c[c]c(CN)cc2o1 + [H]; 472
chloro: NCc1ccc2cc(Cl)oc2c1; NCc1[c]cc2cc(Cl)oc2c1 + [H]; 472
ethynyl: C#Cc1cc2ccc(CN)cc2o1; C#Cc1cc2c[c]c(CN)cc2o1 + [H]; 473
isopropyl: CC(C)c1cc2ccc(CN)cc2o1; CC(C)c1cc2c[c]c(CN)cc2o1 + [H]; 471
acetyl: CC(=O)c1cc2ccc(CN)cc2o1; CC(=O)c1cc2c[c]c(CN)cc2o1 + [H]; 474
carbamoyl: NCc1ccc2cc(C(N)=O)oc2c1; NCc1[c]cc2cc(C(N)=O)oc2c1 + [H]; 474
methylthio: CSc1cc2ccc(CN)cc2o1; CSc1cc2c[c]c(CN)cc2o1 + [H]; 473
bromo: NCc1ccc2cc(Br)oc2c1; NCc1[c]cc2cc(Br)oc2c1 + [H]; 472
cyclopropyl: NCc1ccc2cc(C3CC3)oc2c1; NCc1[c]cc2cc(C3CC3)oc2c1 + [H]; 472
fluoro: NCc1ccc2cc(F)oc2c1; NCc1[c]cc2cc(F)oc2c1 + [H]; 472
tert-butyl: CC(C)(C)c1cc2ccc(CN)cc2o1; CC(C)(C)c1cc2c[c]c(CN)cc2o1 + [H]; 472
carboxy: NCc1ccc2cc(C(=O)O)oc2c1; NCc1[c]cc2cc(C(=O)O)oc2c1 + [H]; 474
H: NCc1ccc2ccoc2c1; NCc1[c]cc2ccoc2c1 + [H]; 473
acetoxy: CC(=O)Oc1cc2ccc(CN)cc2o1; CC(=O)Oc1cc2c[c]c(CN)cc2o1 + [H]; 472

cyclopropyl: COc1ccc(CC(=O)NCC2CC2)cc1; COc1ccc([CH]C(=O)NCC2CC2)cc1 + [H]; 361
acetyl: COc1ccc(CC(=O)NCC(C)=O)cc1; COc1ccc([CH]C(=O)NCC(C)=O)cc1 + [H]; 354
dihydroxyboryl: COc1ccc(CC(=O)NCB(O)O)cc1; COc1ccc([CH]C(=O)NCB(O)O)cc1 + [H]; 369
acetamido: COc1ccc(CC(=O)NCNC(C)=O)cc1; COc1ccc([CH]C(=O)NCNC(C)=O)cc1 + [H]; 354
oxiranyl: COc1ccc(CC(=O)NCC2CO2)cc1; COc1ccc([CH]C(=O)NCC2CO2)cc1 + [H]; 355
H: CNC(=O)Cc1ccc(OC)cc1; CNC(=O)[CH]c1ccc(OC)cc1 + [H]; 369